Calculated positions (Å) and forces (meV/Å, ±9), one bond to hydrogen stretched or pressed. Atoms in the order of the SMILES, hydrogens last

| molecule | bond | relaxed length (Å) | length (Å) | force on H, away from its neighbour (meV/Å) | energy above the relaxed shape (meV) |
| --- | --- | --- | --- | --- | --- |
| O=[N+]([O-])c1ccc(C[C@@H](Br)[N+](=O)[O-])cc1 | C14–H21 | 1.081 | 0.996 | 3882 | 154 |
| CP(C)Cc1cccc([N+](=O)[O-])c1 | C4–H20 | 1.092 | 1.420 | -4401 | 982 |
| CS(=O)(=O)COCOCCCO | C11–H25 | 1.093 | 1.202 | -2517 | 153 |
| COC(CO)(CCF)OC | C1–H12 | 1.090 | 1.003 | 3703 | 149 |

# O=[N+]([O-])c1ccc(C[C@@H](Br)[N+](=O)[O-])cc1

| atom | x (Å) | y (Å) | z (Å) | Fx (meV/Å) | Fy (meV/Å) | Fz (meV/Å) |
| --- | --- | --- | --- | --- | --- | --- |
| O1 | -2.169 | -1.883 | 3.462 | 3 | 0 | 11 |
| N2 | -1.108 | -1.282 | 3.386 | -7 | 8 | -10 |
| O3 | -0.288 | -1.191 | 4.287 | -6 | -7 | -6 |
| C4 | -0.796 | -0.616 | 2.113 | 12 | 0 | 10 |
| C5 | -1.731 | -0.665 | 1.090 | 36 | 6 | 31 |
| C6 | -1.428 | -0.031 | -0.106 | -15 | 8 | -51 |
| C7 | -0.213 | 0.635 | -0.275 | -64 | -42 | 32 |
| C8 | 0.115 | 1.282 | -1.597 | 24 | -32 | 15 |
| C9 | 0.662 | 0.259 | -2.575 | -9 | 25 | -20 |
| Br10 | 1.037 | 1.047 | -4.293 | -4 | -3 | 14 |
| N11 | 1.946 | -0.331 | -2.053 | 5 | 7 | 1 |
| O12 | 2.020 | -1.547 | -2.049 | -7 | -28 | -5 |
| O13 | 2.800 | 0.443 | -1.659 | 6 | 19 | 16 |
| C14 | 0.704 | 0.662 | 0.774 | -3254 | -1743 | 426 |
| C15 | 0.417 | 0.037 | 1.981 | -88 | -50 | -5 |
| H16 | -2.663 | -1.184 | 1.241 | -16 | -6 | 1 |
| H17 | -2.147 | -0.050 | -0.914 | -1 | -2 | 5 |
| H18 | 0.852 | 2.073 | -1.477 | 2 | 7 | -5 |
| H19 | -0.779 | 1.710 | -2.047 | -10 | 4 | -5 |
| H20 | 0.005 | -0.586 | -2.740 | -6 | -5 | 1 |
| H21 | 1.575 | 1.130 | 0.656 | 3395 | 1828 | -454 |
| H22 | 1.112 | 0.048 | 2.806 | 4 | 6 | -3 |

# CP(C)Cc1cccc([N+](=O)[O-])c1

| atom | x (Å) | y (Å) | z (Å) | Fx (meV/Å) | Fy (meV/Å) | Fz (meV/Å) |
| --- | --- | --- | --- | --- | --- | --- |
| C1 | -1.797 | 2.197 | -0.453 | -15 | -94 | 57 |
| P2 | -0.499 | 2.001 | -1.735 | 209 | -51 | -166 |
| C3 | 0.981 | 2.302 | -0.693 | -3 | 15 | 1 |
| C4 | -0.445 | 0.144 | -1.910 | 2721 | -590 | -2217 |
| C5 | -0.286 | -0.646 | -0.651 | 280 | -56 | -208 |
| C6 | -1.397 | -1.058 | 0.090 | -21 | 37 | -81 |
| C7 | -1.251 | -1.748 | 1.288 | -6 | -18 | 41 |
| C8 | 0.013 | -2.050 | 1.778 | -10 | 9 | -15 |
| C9 | 1.106 | -1.646 | 1.029 | 5 | 26 | -9 |
| N10 | 2.455 | -1.959 | 1.522 | 25 | -22 | 7 |
| O11 | 2.545 | -2.539 | 2.595 | -7 | 13 | -23 |
| O12 | 3.405 | -1.622 | 0.831 | -17 | 4 | 15 |
| C13 | 0.985 | -0.958 | -0.168 | 21 | -9 | 87 |
| H14 | -1.855 | 3.252 | -0.186 | 21 | 9 | -17 |
| H15 | -2.767 | 1.905 | -0.856 | -8 | -2 | -4 |
| H16 | -1.593 | 1.618 | 0.450 | -11 | 19 | -10 |
| H17 | 0.974 | 1.719 | 0.229 | 5 | 7 | -1 |
| H18 | 1.885 | 2.072 | -1.255 | -11 | -5 | -5 |
| H19 | 1.007 | 3.361 | -0.439 | -4 | -4 | 4 |
| H20 | 0.623 | -0.125 | -2.806 | -3329 | 817 | 2760 |
| H21 | -1.366 | -0.133 | -2.425 | 181 | -86 | -186 |
| H22 | -2.389 | -0.836 | -0.280 | -16 | -5 | 1 |
| H23 | -2.127 | -2.057 | 1.842 | 18 | 9 | -18 |
| H24 | 0.161 | -2.583 | 2.703 | -6 | -10 | 4 |
| H25 | 1.876 | -0.675 | -0.708 | -24 | -13 | -17 |

# CS(=O)(=O)COCOCCCO

| atom | x (Å) | y (Å) | z (Å) | Fx (meV/Å) | Fy (meV/Å) | Fz (meV/Å) |
| --- | --- | --- | --- | --- | --- | --- |
| C1 | -0.815 | -1.709 | 1.807 | -19 | 15 | -17 |
| S2 | -0.927 | -2.105 | 0.094 | 16 | -17 | -2 |
| O3 | 0.315 | -1.716 | -0.529 | -11 | 0 | 6 |
| O4 | -1.406 | -3.447 | -0.060 | 2 | 8 | -2 |
| C5 | -2.225 | -1.016 | -0.511 | -8 | 4 | 19 |
| O6 | -1.941 | 0.326 | -0.293 | -3 | 6 | 2 |
| C7 | -1.256 | 0.957 | -1.388 | -25 | -5 | -24 |
| O8 | -0.683 | 2.122 | -0.949 | 37 | -10 | 23 |
| C9 | 0.389 | 1.928 | -0.020 | -38 | 11 | 31 |
| C10 | 1.666 | 1.425 | -0.667 | 106 | -23 | -80 |
| C11 | 2.651 | 0.924 | 0.379 | 1878 | -730 | -951 |
| O12 | 2.132 | -0.167 | 1.122 | 114 | 148 | -76 |
| H13 | -0.020 | -2.335 | 2.205 | 19 | -16 | 7 |
| H14 | -1.762 | -1.945 | 2.285 | -4 | -4 | 1 |
| H15 | -0.554 | -0.661 | 1.912 | 4 | 5 | 3 |
| H16 | -2.341 | -1.288 | -1.564 | -3 | 2 | -9 |
| H17 | -3.130 | -1.290 | 0.030 | 1 | 5 | -1 |
| H18 | -0.527 | 0.247 | -1.786 | 9 | -5 | -5 |
| H19 | -1.988 | 1.229 | -2.149 | 18 | -4 | 16 |
| H20 | 0.068 | 1.243 | 0.764 | 0 | 9 | -6 |
| H21 | 0.551 | 2.905 | 0.431 | -9 | -7 | -6 |
| H22 | 1.446 | 0.600 | -1.347 | -1 | -3 | 3 |
| H23 | 2.124 | 2.218 | -1.261 | -3 | -15 | 17 |
| H24 | 2.872 | 1.706 | 1.106 | 95 | -30 | -32 |
| H25 | 3.685 | 0.621 | -0.154 | -2155 | 680 | 1109 |
| H26 | 1.768 | -0.802 | 0.495 | -18 | -24 | -28 |

# COC(CO)(CCF)OC

| atom | x (Å) | y (Å) | z (Å) | Fx (meV/Å) | Fy (meV/Å) | Fz (meV/Å) |
| --- | --- | --- | --- | --- | --- | --- |
| C1 | -2.301 | -0.761 | -0.819 | -1014 | 3206 | -894 |
| O2 | -1.521 | 0.200 | -0.128 | 80 | 126 | 47 |
| C3 | -0.136 | -0.027 | -0.127 | -33 | 40 | -10 |
| C4 | 0.441 | -0.295 | -1.517 | 16 | 34 | -10 |
| O5 | 0.255 | 0.784 | -2.405 | -8 | -36 | 16 |
| C6 | 0.434 | 1.227 | 0.525 | 22 | -20 | -16 |
| C7 | 1.939 | 1.253 | 0.619 | -10 | -17 | 8 |
| F8 | 2.488 | 1.579 | -0.628 | -1 | 1 | 7 |
| O9 | 0.198 | -1.207 | 0.578 | -6 | -40 | 15 |
| C10 | -0.252 | -1.267 | 1.921 | -11 | -3 | -17 |
| H11 | -2.233 | -0.619 | -1.898 | -37 | 61 | -12 |
| H12 | -2.025 | -1.695 | -0.581 | 1035 | -3443 | 887 |
| H13 | -3.328 | -0.599 | -0.506 | -28 | 59 | -25 |
| H14 | 1.495 | -0.551 | -1.403 | -17 | -3 | 0 |
| H15 | -0.060 | -1.162 | -1.941 | -1 | -6 | -11 |
| H16 | 0.953 | 1.419 | -2.228 | 11 | 8 | 4 |
| H17 | 0.090 | 2.094 | -0.037 | -9 | 12 | -5 |
| H18 | 0.009 | 1.315 | 1.524 | -3 | 0 | 14 |
| H19 | 2.279 | 2.015 | 1.317 | 1 | 4 | -8 |
| H20 | 2.346 | 0.283 | 0.905 | -1 | 14 | -3 |
| H21 | -0.212 | -2.312 | 2.212 | 6 | -9 | 3 |
| H22 | 0.395 | -0.692 | 2.586 | 3 | 13 | 10 |
| H23 | -1.275 | -0.903 | 2.012 | 5 | -2 | 0 |